# Calculated conformers (isolated molecules, atoms numbered as in the SMILES, hydrogens last, machine-learned potential, ±0.1 kcal/mol)

## N[C@@]1(F)OCC[C@@H]1CN[C@](O)(Br)c1ccccc1

conformer	shape	energy above the lowest (kcal/mol)
1	H19-N1-C2-F3 -55°; C6-C7-C8-N9 180°; C7-C8-N9-C10 -176°; C8-N9-C10-O11 53°; N9-C10-O11-H29 -155°; hydrogen bond N9-H···N1 2.18 Å	0.00
2	H19-N1-C2-F3 54°; C6-C7-C8-N9 -179°; C7-C8-N9-C10 177°; C8-N9-C10-O11 178°; N9-C10-O11-H29 -169°	1.73
3	H19-N1-C2-F3 -53°; C6-C7-C8-N9 -48°; C7-C8-N9-C10 168°; C8-N9-C10-O11 177°; N9-C10-O11-H29 -165°	3.61
4	H19-N1-C2-F3 -60°; C6-C7-C8-N9 176°; C7-C8-N9-C10 178°; C8-N9-C10-O11 -57°; N9-C10-O11-H29 -54°; hydrogen bond N9-H···N1 2.25 Å	3.93
5	H19-N1-C2-F3 58°; C6-C7-C8-N9 -51°; C7-C8-N9-C10 176°; C8-N9-C10-O11 -72°; N9-C10-O11-H29 -45°	5.27

## N[C@@]1(F)OCC[C@H]1CN[C@@](O)(Br)c1ccccc1

conformer	shape	energy above the lowest (kcal/mol)
1	H19-N1-C2-F3 -69°; C6-C7-C8-N9 -179°; C7-C8-N9-C10 -177°; C8-N9-C10-O11 -177°; N9-C10-O11-H29 169°	0.00
2	H19-N1-C2-F3 49°; C6-C7-C8-N9 -62°; C7-C8-N9-C10 -96°; C8-N9-C10-O11 179°; N9-C10-O11-H29 166°	1.26
3	H19-N1-C2-F3 -66°; C6-C7-C8-N9 54°; C7-C8-N9-C10 138°; C8-N9-C10-O11 -58°; N9-C10-O11-H29 0°; hydrogen bond N9-H···O4 2.17 Å; hydrogen bond O11-H···N1 1.96 Å	2.00
4	H19-N1-C2-F3 -163°; C6-C7-C8-N9 -71°; C7-C8-N9-C10 176°; C8-N9-C10-O11 -178°; N9-C10-O11-H29 169°	2.54

## N[C@@]1(F)OCC[C@H]1CN[C@](O)(Br)c1ccccc1

conformer	shape	energy above the lowest (kcal/mol)
1	H19-N1-C2-F3 44°; C6-C7-C8-N9 -178°; C7-C8-N9-C10 172°; C8-N9-C10-O11 -74°; N9-C10-O11-H29 -44°; hydrogen bond N9-H···N1 2.16 Å	0.00
2	H19-N1-C2-F3 -48°; C6-C7-C8-N9 39°; C7-C8-N9-C10 116°; C8-N9-C10-O11 -66°; N9-C10-O11-H29 -33°; hydrogen bond N1-H···O11 2.18 Å; hydrogen bond O11-H···O4 1.88 Å	0.32
3	H19-N1-C2-F3 -55°; C6-C7-C8-N9 61°; C7-C8-N9-C10 138°; C8-N9-C10-O11 -57°; N9-C10-O11-H29 -27°; hydrogen bond O11-H···N1 1.83 Å	0.61
4	H19-N1-C2-F3 -73°; C6-C7-C8-N9 -63°; C7-C8-N9-C10 160°; C8-N9-C10-O11 44°; N9-C10-O11-H29 -60°	2.09
5	H19-N1-C2-F3 46°; C6-C7-C8-N9 -64°; C7-C8-N9-C10 172°; C8-N9-C10-O11 -75°; N9-C10-O11-H29 -44°	2.62

## O=C(N[C@@H]1CCC[C@@H]2CCNC[C@@H]21)c1cc2c(nn1)CCCCC2

conformer	shape	energy above the lowest (kcal/mol)
1	O1-C2-N3-C4 1°; C2-N3-C4-C5 -149°; O1-C2-C14-C15 2°; N3 on C4 equatorial; C9 on C8 equatorial; C12 on C13 axial; C7 on C8 axial; C4 on C13 equatorial	0.00
2	O1-C2-N3-C4 3°; C2-N3-C4-C5 -158°; O1-C2-C14-C15 2°; N3 on C4 equatorial; C9 on C8 equatorial; C12 on C13 axial; C7 on C8 axial; C4 on C13 equatorial	0.33
3	O1-C2-N3-C4 14°; C2-N3-C4-C5 -147°; O1-C2-C14-C15 2°	2.70
4	O1-C2-N3-C4 2°; C2-N3-C4-C5 44°; O1-C2-C14-C15 1°; N3 on C4 equatorial; C9 on C8 equatorial; C12 on C13 axial; C7 on C8 axial; C4 on C13 equatorial; hydrogen bond N3-H···N19 2.13 Å	3.08
5	O1-C2-N3-C4 -3°; C2-N3-C4-C5 -109°; O1-C2-C14-C15 -1°	3.31

## O=C(N[C@@H]1CCC[C@@H]2CCNC[C@H]21)c1cc2c(nn1)CCCCC2

conformer	shape	energy above the lowest (kcal/mol)
1	O1-C2-N3-C4 0°; C2-N3-C4-C5 -132°; O1-C2-C14-C15 1°; N3 on C4 equatorial; C9 on C8 equatorial; C12 on C13 equatorial; C7 on C8 equatorial; C4 on C13 equatorial	0.00
2	O1-C2-N3-C4 -1°; C2-N3-C4-C5 64°; O1-C2-C14-C15 0°; N3 on C4 equatorial; C9 on C8 equatorial; C12 on C13 equatorial; C7 on C8 equatorial; C4 on C13 equatorial	1.71

## O=C(N[C@@H]1CCC[C@H]2CCNC[C@@H]21)c1cc2c(nn1)CCCCC2

conformer	shape	energy above the lowest (kcal/mol)
1	O1-C2-N3-C4 -1°; C2-N3-C4-C5 -103°; O1-C2-C14-C15 -1°; N3 on C4 axial; C9 on C8 equatorial; C12 on C13 equatorial; C7 on C8 equatorial; C4 on C13 equatorial	0.00
2	O1-C2-N3-C4 -1°; C2-N3-C4-C5 -139°; O1-C2-C14-C15 0°	3.61
3	O1-C2-N3-C4 5°; C2-N3-C4-C5 61°; O1-C2-C14-C15 1°	4.92
4	O1-C2-N3-C4 0°; C2-N3-C4-C5 -139°; O1-C2-C14-C15 1°	6.86
5	O1-C2-N3-C4 1°; C2-N3-C4-C5 -138°; O1-C2-C14-C15 4°	7.07